# Geometry and vibrations (computed, isolated molecules, Å, at the energy minimum)

## COCC(=O)NCC(=O)N[C@H]1CC[C@H](O)[C@@H](OC(F)(F)F)[C@H]1CO, C13H21F3N2O6

Vibrational wavenumbers, cm⁻¹: 21, 25, 37, 42, 56, 62, 78, 83, 89, 106, 136, 157, 158, 172, 182, 199, 217, 228, 242, 270, 285, 292, 310, 324, 332, 347, 376, 388, 406, 422, 477, 501, 505, 519, 554, 571, 581, 618, 630, 632, 641, 658, 678, 695, 715, 778, 787, 806, 866, 874, 890, 897, 931, 951, 955, 1000, 1028, 1032, 1044, 1049, 1054, 1079, 1090, 1120, 1132, 1146, 1147, 1157, 1172, 1194, 1194, 1199, 1228, 1230, 1236, 1248, 1270, 1277, 1300, 1306, 1310, 1313, 1328, 1336, 1353, 1361, 1367, 1373, 1380, 1387, 1399, 1417, 1425, 1441, 1444, 1455, 1472, 1476, 1491, 1493, 1506, 1511, 1524, 1525, 1565, 1569, 1730, 1746, 3010, 3044, 3046, 3047, 3053, 3062, 3070, 3072, 3076, 3080, 3096, 3108, 3109, 3116, 3124, 3133, 3150, 3579, 3624, 3686, 3833
Zero-point energy: 229.4 kcal/mol
Entropy at 298.15 K (vibrations below 60 cm^-1 counted as 60): 689.4 J/(mol K)
Rotational constants (GHz): 0.330, 0.141, 0.120

45
COCC(=O)NCC(=O)N[C@H]1CC[C@H](O)[C@@H](OC(F)(F)F)[C@H]1CO C13H21F3N2O6
C 1.986 -0.463 -4.336
O 1.080 0.384 -5.035
C -0.216 0.307 -4.498
C -0.373 1.107 -3.216
O -1.254 0.849 -2.402
N 0.500 2.119 -3.067
C 0.608 2.781 -1.790
C 1.004 1.770 -0.715
O 1.856 0.924 -0.939
N 0.349 1.904 0.460
C 0.383 0.815 1.422
C 0.006 1.317 2.813
C -0.355 0.161 3.761
C 0.250 -1.157 3.323
O 1.663 -1.013 3.419
C -0.153 -1.541 1.883
O -1.284 -2.449 1.938
C -0.983 -3.738 1.785
F -2.079 -4.453 1.954
F -0.486 -4.012 0.572
F -0.063 -4.166 2.668
C -0.515 -0.354 0.982
C -2.014 -0.021 0.978
O -2.312 1.150 0.235
H 2.053 -0.192 -3.278
H 2.957 -0.340 -4.805
H 1.672 -1.506 -4.423
H -0.905 0.709 -5.239
H -0.506 -0.723 -4.276
H 1.272 2.135 -3.712
H 1.379 3.544 -1.858
H -0.338 3.262 -1.543
H -0.542 2.374 0.408
H 1.409 0.454 1.438
H -0.844 1.998 2.731
H 0.840 1.892 3.210
H -0.015 0.376 4.773
H -1.435 0.026 3.812
H -0.094 -1.955 3.984
H 2.066 -1.877 3.314
H 0.691 -2.068 1.436
H -0.241 -0.613 -0.044
H -2.384 0.164 1.985
H -2.565 -0.875 0.584
H -2.069 0.996 -0.689

## COCC(=O)NCC(=O)N[C@H]1CC[C@H](O)[C@@H](OC(F)(F)F)[C@@H]1CO, C13H21F3N2O6

Vibrational wavenumbers, cm⁻¹: 18, 26, 30, 41, 46, 66, 73, 80, 98, 108, 110, 139, 158, 165, 180, 202, 218, 223, 239, 254, 263, 278, 289, 316, 344, 356, 378, 399, 421, 432, 454, 478, 500, 504, 513, 520, 561, 573, 608, 618, 628, 637, 665, 685, 690, 724, 806, 838, 860, 869, 893, 910, 964, 972, 986, 1011, 1028, 1043, 1048, 1066, 1082, 1106, 1110, 1117, 1136, 1148, 1154, 1163, 1176, 1182, 1187, 1190, 1205, 1231, 1242, 1251, 1266, 1279, 1303, 1312, 1314, 1318, 1324, 1330, 1347, 1352, 1374, 1377, 1386, 1390, 1404, 1411, 1421, 1423, 1439, 1449, 1471, 1474, 1489, 1494, 1502, 1505, 1515, 1516, 1568, 1575, 1729, 1751, 3006, 3012, 3014, 3018, 3029, 3036, 3039, 3045, 3064, 3076, 3077, 3103, 3104, 3109, 3122, 3138, 3150, 3546, 3621, 3710, 3822
Zero-point energy: 228.6 kcal/mol
Entropy at 298.15 K (vibrations below 60 cm^-1 counted as 60): 697.0 J/(mol K)
Rotational constants (GHz): 0.430, 0.106, 0.093

45
COCC(=O)NCC(=O)N[C@H]1CC[C@H](O)[C@@H](OC(F)(F)F)[C@@H]1CO C13H21F3N2O6
C -6.326 0.405 -1.480
O -5.361 -0.633 -1.447
C -4.562 -0.581 -0.292
C -3.364 0.343 -0.419
O -2.684 0.626 0.562
N -3.110 0.788 -1.661
C -1.889 1.508 -1.943
C -0.684 0.577 -1.830
O -0.647 -0.477 -2.445
N 0.296 1.016 -1.012
C 1.352 0.109 -0.594
C 2.549 0.180 -1.530
C 3.628 -0.790 -1.074
C 4.039 -0.517 0.364
O 5.086 -1.363 0.787
C 2.820 -0.590 1.281
O 3.248 -0.271 2.622
C 3.171 -1.251 3.526
F 1.908 -1.668 3.727
F 3.640 -0.797 4.673
F 3.863 -2.346 3.189
C 1.743 0.409 0.858
C 0.539 0.396 1.801
O -0.243 1.575 1.631
H -7.031 0.300 -0.653
H -5.855 1.390 -1.425
H -6.859 0.313 -2.421
H -5.132 -0.274 0.589
H -4.173 -1.583 -0.113
H -3.615 0.341 -2.408
H -1.940 1.886 -2.961
H -1.804 2.350 -1.258
H 0.044 1.723 -0.337
H 0.941 -0.906 -0.644
H 2.220 -0.049 -2.543
H 2.936 1.202 -1.530
H 3.256 -1.818 -1.146
H 4.513 -0.724 -1.705
H 4.445 0.494 0.445
H 4.775 -2.271 0.777
H 2.412 -1.606 1.271
H 2.186 1.410 0.910
H 0.882 0.361 2.832
H -0.068 -0.494 1.613
H -1.145 1.305 1.413

## CO[C@H]1N[C@](OCn2cccn2)(OC(F)(F)F)N(P(C)C)[C@@H]1OC, C12H20F3N4O4P

Vibrational wavenumbers, cm⁻¹: 24, 33, 43, 47, 50, 55, 72, 75, 97, 109, 118, 129, 142, 143, 175, 184, 194, 204, 216, 225, 241, 256, 267, 286, 293, 316, 340, 359, 398, 424, 444, 460, 480, 517, 548, 552, 577, 620, 627, 658, 671, 692, 693, 714, 721, 760, 770, 790, 828, 853, 866, 877, 901, 902, 920, 933, 965, 972, 987, 1014, 1027, 1029, 1036, 1049, 1071, 1108, 1113, 1114, 1133, 1140, 1160, 1185, 1193, 1210, 1218, 1223, 1231, 1236, 1254, 1274, 1294, 1307, 1313, 1326, 1332, 1348, 1364, 1386, 1399, 1417, 1441, 1445, 1455, 1465, 1477, 1480, 1483, 1483, 1493, 1501, 1504, 1506, 1516, 1517, 1531, 1562, 2998, 3012, 3028, 3036, 3046, 3047, 3059, 3080, 3090, 3114, 3125, 3130, 3144, 3145, 3146, 3150, 3255, 3268, 3292, 3526
Zero-point energy: 215.7 kcal/mol
Entropy at 298.15 K (vibrations below 60 cm^-1 counted as 60): 708.2 J/(mol K)
Rotational constants (GHz): 0.296, 0.190, 0.157

44
CO[C@H]1N[C@](OCn2cccn2)(OC(F)(F)F)N(P(C)C)[C@@H]1OC C12H20F3N4O4P
C -2.687 1.226 -1.633
O -2.092 0.968 -0.371
C -1.642 -0.366 -0.244
N -0.412 -0.672 -0.918
C 0.695 -0.529 -0.043
O 1.648 0.433 -0.407
C 1.141 1.703 -0.733
N 1.300 1.958 -2.142
C 2.290 2.658 -2.741
C 2.110 2.531 -4.099
C 0.980 1.704 -4.224
N 0.493 1.355 -3.037
O 1.485 -1.739 0.042
C 2.310 -2.069 -0.968
F 3.513 -1.507 -0.860
F 1.832 -1.752 -2.171
F 2.487 -3.385 -0.928
N 0.125 -0.310 1.243
P 1.156 -0.202 2.625
C 1.106 -1.879 3.362
C -0.005 0.640 3.762
C -1.277 -0.584 1.226
O -1.543 -1.901 1.663
C -2.902 -2.087 2.001
H -3.506 0.525 -1.820
H -3.084 2.235 -1.594
H -1.955 1.161 -2.439
H -2.436 -1.040 -0.574
H -0.272 -0.305 -1.851
H 0.089 1.789 -0.468
H 1.733 2.445 -0.203
H 3.030 3.180 -2.161
H 2.706 2.966 -4.879
H 0.499 1.350 -5.120
H 1.682 -1.852 4.289
H 0.091 -2.215 3.565
H 1.585 -2.577 2.679
H 0.500 0.755 4.721
H -0.248 1.633 3.385
H -0.923 0.076 3.925
H -1.828 0.125 1.850
H -3.560 -1.972 1.135
H -2.998 -3.098 2.383
H -3.215 -1.376 2.772

## NCNC(=O)c1cccc(Br)c1, C8H9BrN2O

Vibrational wavenumbers, cm⁻¹: 40, 60, 86, 123, 149, 187, 237, 285, 303, 337, 380, 409, 441, 472, 491, 560, 660, 690, 727, 759, 822, 829, 860, 904, 944, 963, 1006, 1013, 1019, 1094, 1115, 1137, 1159, 1183, 1247, 1294, 1320, 1334, 1406, 1417, 1443, 1488, 1504, 1548, 1614, 1642, 1668, 1727, 3087, 3143, 3195, 3199, 3213, 3219, 3515, 3605, 3654
Zero-point energy: 102.8 kcal/mol
Entropy at 298.15 K (vibrations below 60 cm^-1 counted as 60): 455.3 J/(mol K)
Rotational constants (GHz): 1.355, 0.295, 0.248

21
NCNC(=O)c1cccc(Br)c1 C8H9BrN2O
N -2.625 1.348 -2.361
C -2.072 0.019 -2.314
N -1.261 -0.306 -1.144
C -0.066 0.311 -0.960
O 0.383 1.104 -1.773
C 0.680 -0.028 0.295
C 1.648 0.873 0.733
C 2.369 0.611 1.890
C 2.143 -0.555 2.614
C 1.186 -1.451 2.159
Br 0.877 -3.047 3.121
C 0.451 -1.204 1.008
H -1.873 2.025 -2.368
H -3.207 1.533 -1.556
H -1.442 -0.113 -3.190
H -2.878 -0.710 -2.352
H -1.687 -0.781 -0.370
H 1.819 1.767 0.152
H 3.114 1.314 2.234
H 2.701 -0.769 3.513
H -0.261 -1.942 0.667